Reaction thermochemistry (computed, isolated molecules, 298.15 K, machine-learned potential, ±3 kJ/mol)

| reaction | type | reaction enthalpy (kJ/mol) | Gibbs energy of reaction (kJ/mol) |
| --- | --- | --- | --- |
| Sc1ccc(Cl)nc1-c1ccc(Cl)cc1 + Cl -> Sc1cccnc1-c1ccc(Cl)cc1 + ClCl | reverse of the chlorination of the aromatic ring | 127 | 125 |
| Sc1cc(Cl)cnc1-c1ccc(Cl)cc1 + Cl -> Sc1cccnc1-c1ccc(Cl)cc1 + ClCl | reverse of the chlorination of the aromatic ring | 118 | 115 |
| N#CC(C=O)C(Br)CC1CC1 -> N#CC(C=O)C=CC1CC1 + Br | reverse of the addition of hydrogen bromide to the C=C bond | 69 | 22 |
| N#CC(C=O)C(Cl)CC1CC1 -> N#CC(C=O)C=CC1CC1 + Cl | reverse of the addition of hydrogen chloride to the C=C bond | 59 | 12 |
| CC + CCC(C)CCOC -> COCCC(C)C(C)C + C | reverse of the exchange of groups with methane | -13 | -7 |
| COCCC(C)C(C)(C)Cl + Cl -> COCCC(C)C(C)C + ClCl | reverse of the chlorination of a saturated carbon | 140 | 136 |
| NCc1cc(O)c(Cl)cn1 + Cl -> NCc1cc(O)ccn1 + ClCl | reverse of the chlorination of the aromatic ring | 121 | 120 |
| NC(Cl)c1cc(O)ccn1 + Cl -> NCc1cc(O)ccn1 + ClCl | reverse of the chlorination of a saturated carbon | 144 | 141 |
| CC(C)(CCl)c1ncns1 + Cl -> CC(C)(C)c1ncns1 + ClCl | reverse of the chlorination of a saturated carbon | 122 | 119 |
| CC(C)(C)c1nc([N+](=O)[O-])ns1 + O -> CC(C)(C)c1ncns1 + O[N+](=O)[O-] | reverse of the nitration of the aromatic ring with nitric acid | 92 | 86 |
| COC(C)(O)C1CCC(C#N)C1 -> CC(=O)C1CCC(C#N)C1 + CO | reverse of the addition of methanol to the carbonyl group | 37 | -20 |
| CN=C(C)C1CCC(C#N)C1 + O -> CC(=O)C1CCC(C#N)C1 + CN | reverse of the imine formation with methylamine | 4 | -1 |